Conformers (calculated, gas phase, atoms numbered as in the SMILES, hydrogens last, from a machine-learned potential, ±0.004 eV):

**C#CCCC[C@H](Cl)CC**

| conformer | shape | energy above the lowest (eV) |
| --- | --- | --- |
| 1 | C2-C3-C4-C5 -54°; C3-C4-C5-C6 -54°; C4-C5-C6-Cl7 -57°; C5-C6-C8-C9 -175° | 0.000 |
| 2 | C2-C3-C4-C5 -54°; C3-C4-C5-C6 -54°; C4-C5-C6-Cl7 -56°; C5-C6-C8-C9 -65° | 0.024 |

**N#Cc1cccc(CF)c1**

| conformer | shape | energy above the lowest (eV) |
| --- | --- | --- |
| 1 | C6-C7-C8-F9 -1° | 0.000 |
| 2 | C6-C7-C8-F9 -180° | 0.005 |

**CO/C(Cc1ccc(F)cc1)=N\CC(N)=O**

| conformer | shape | energy above the lowest (eV) |
| --- | --- | --- |
| 1 | C1-O2-C3-C4 -9°; O2-C3-C4-C5 -73°; C3-C4-C5-C6 -43°; C3-N12-C13-C14 -178°; N12-C13-C14-N15 -2° | 0.000 |
| 2 | C1-O2-C3-C4 -9°; O2-C3-C4-C5 -72°; C3-C4-C5-C6 -36°; C3-N12-C13-C14 178°; N12-C13-C14-N15 0° | 0.000 |
| 3 | C1-O2-C3-C4 0°; O2-C3-C4-C5 -179°; C3-C4-C5-C6 -90°; C3-N12-C13-C14 179°; N12-C13-C14-N15 1° | 0.038 |

**CC[C@](C)(CN[C@]12CCC[C@H]1OCOC2)C1(C(F)(F)OC)CC1**

| conformer | shape | energy above the lowest (eV) |
| --- | --- | --- |
| 1 | C1-C2-C3-C4 53°; C2-C3-C5-N6 -56°; C3-C5-N6-C7 168°; C5-N6-C7-C8 -74°; C2-C3-C16-C17 163°; N6 on C7 equatorial; C8 on C7 axial; C10 on C11 equatorial | 0.000 |
| 2 | C1-C2-C3-C4 62°; C2-C3-C5-N6 -51°; C3-C5-N6-C7 175°; C5-N6-C7-C8 156°; C2-C3-C16-C17 30°; N6 on C7 equatorial; C8 on C7 axial; C10 on C11 equatorial | 0.164 |
| 3 | C1-C2-C3-C4 61°; C2-C3-C5-N6 -37°; C3-C5-N6-C7 -171°; C5-N6-C7-C8 -58°; C2-C3-C16-C17 81°; hydrogen bond N6-H···O20 2.11 Å | 0.169 |
| 4 | C1-C2-C3-C4 48°; C2-C3-C5-N6 176°; C3-C5-N6-C7 -171°; C5-N6-C7-C8 -179°; C2-C3-C16-C17 75°; N6 on C7 axial; C8 on C7 equatorial; C10 on C11 axial | 0.171 |
| 5 | C1-C2-C3-C4 -44°; C2-C3-C5-N6 65°; C3-C5-N6-C7 157°; C5-N6-C7-C8 -70°; C2-C3-C16-C17 -157°; N6 on C7 axial; C8 on C7 equatorial; C10 on C11 axial | 0.207 |

**CC[C@](C)(CN[C@]12CCC[C@@H]1OCOC2)C1(C(F)(F)OC)CC1**

| conformer | shape | energy above the lowest (eV) |
| --- | --- | --- |
| 1 | C1-C2-C3-C4 -70°; C2-C3-C5-N6 -180°; C3-C5-N6-C7 -157°; C5-N6-C7-C8 -49°; C2-C3-C16-C17 64°; N6 on C7 axial; C8 on C7 equatorial; C10 on C11 equatorial | 0.000 |
| 2 | C1-C2-C3-C4 -71°; C2-C3-C5-N6 180°; C3-C5-N6-C7 -151°; C5-N6-C7-C8 47°; C2-C3-C16-C17 65°; N6 on C7 axial; C8 on C7 equatorial; C10 on C11 equatorial | 0.029 |
| 3 | C1-C2-C3-C4 -36°; C2-C3-C5-N6 68°; C3-C5-N6-C7 150°; C5-N6-C7-C8 -81°; C2-C3-C16-C17 -46°; N6 on C7 axial; C8 on C7 equatorial; C10 on C11 equatorial | 0.075 |
| 4 | C1-C2-C3-C4 -43°; C2-C3-C5-N6 67°; C3-C5-N6-C7 -155°; C5-N6-C7-C8 -52°; C2-C3-C16-C17 -157°; N6 on C7 axial; C8 on C7 equatorial; C10 on C11 equatorial | 0.122 |
| 5 | C1-C2-C3-C4 63°; C2-C3-C5-N6 -52°; C3-C5-N6-C7 -172°; C5-N6-C7-C8 169°; C2-C3-C16-C17 28°; N6 on C7 axial; C8 on C7 equatorial; C10 on C11 equatorial | 0.176 |

**CC[C@](C)(CN[C@@]12CCC[C@H]1OCOC2)C1(C(F)(F)OC)CC1**

| conformer | shape | energy above the lowest (eV) |
| --- | --- | --- |
| 1 | C1-C2-C3-C4 59°; C2-C3-C5-N6 177°; C3-C5-N6-C7 -158°; C5-N6-C7-C8 81°; C2-C3-C16-C17 78°; N6 on C7 axial; C8 on C7 equatorial; C10 on C11 equatorial | 0.000 |
| 2 | C1-C2-C3-C4 52°; C2-C3-C5-N6 -57°; C3-C5-N6-C7 172°; C5-N6-C7-C8 176°; C2-C3-C16-C17 164°; N6 on C7 axial; C8 on C7 equatorial; C10 on C11 equatorial | 0.151 |
| 3 | C1-C2-C3-C4 -39°; C2-C3-C5-N6 42°; C3-C5-N6-C7 73°; C5-N6-C7-C8 41°; C2-C3-C16-C17 -160°; N6 on C7 axial; C8 on C7 equatorial; C10 on C11 equatorial | 0.357 |
| 4 | C1-C2-C3-C4 170°; C2-C3-C5-N6 170°; C3-C5-N6-C7 -177°; C5-N6-C7-C8 57°; C2-C3-C16-C17 -40° | 0.360 |
| 5 | C1-C2-C3-C4 171°; C2-C3-C5-N6 58°; C3-C5-N6-C7 164°; C5-N6-C7-C8 50°; C2-C3-C16-C17 -42° | 0.374 |